## Calculated effects of one substituent (gas phase, 298.15 K, ±0.5 kcal/mol)

### Bond dissociation enthalpy

| substituent | molecule | product | bond dissociation enthalpy (kcal/mol) |
| --- | --- | --- | --- |
| amino | NCc1ccc(N)cn1 | NCc1[c]cc(N)cn1 + [H] | 112.2 |
| ethyl | CCc1ccc(CN)nc1 | CCc1c[c]c(CN)nc1 + [H] | 112.6 |
| cyclopropyl | NCc1ccc(C2CC2)cn1 | NCc1[c]cc(C2CC2)cn1 + [H] | 112.7 |
| hydroxy | NCc1ccc(O)cn1 | NCc1[c]cc(O)cn1 + [H] | 112.7 |
| acetoxy | CC(=O)Oc1ccc(CN)nc1 | CC(=O)Oc1c[c]c(CN)nc1 + [H] | 112.7 |
| formyl | NCc1ccc(C=O)cn1 | NCc1[c]cc(C=O)cn1 + [H] | 112.9 |
| acetyl | CC(=O)c1ccc(CN)nc1 | CC(=O)c1c[c]c(CN)nc1 + [H] | 112.9 |
| bromo | NCc1ccc(Br)cn1 | NCc1[c]cc(Br)cn1 + [H] | 113.0 |
| chloro | NCc1ccc(Cl)cn1 | NCc1[c]cc(Cl)cn1 + [H] | 113.1 |
| carbamoyl | NCc1ccc(C(N)=O)cn1 | NCc1[c]cc(C(N)=O)cn1 + [H] | 113.1 |
| carboxy | NCc1ccc(C(=O)O)cn1 | NCc1[c]cc(C(=O)O)cn1 + [H] | 113.4 |
| nitro | NCc1ccc([N+](=O)[O-])cn1 | NCc1[c]cc([N+](=O)[O-])cn1 + [H] | 113.9 |

### Deprotonation enthalpy

| substituent | molecule | product | deprotonation enthalpy (kcal/mol) |
| --- | --- | --- | --- |
| acetamido | C#CCC(N)CNC(C)=O | C#CCC([NH-])CNC(C)=O | 375.1 |
| hydroxy | C#CCC(N)CO | C#CCC([NH-])CO | 378.6 |
| chloro | C#CCC(N)CCl | C#CCC([NH-])CCl | 379.9 |
| amino | C#CCC(N)CN | C#CCC([NH-])CN | 384.2 |
| ethynyl | C#CCC(N)CC#C | C#CCC([NH-])CC#C | 385.6 |
| isopropyl | C#CCC(N)CC(C)C | C#CCC([NH-])CC(C)C | 386.7 |
| cyclopropyl | C#CCC(N)CC1CC1 | C#CCC([NH-])CC1CC1 | 387.5 |
| methoxy | C#CCC(N)COC | C#CCC([NH-])COC | 387.7 |
| methyl | C#CCC(N)CC | C#CCC([NH-])CC | 389.9 |
| H | C#CCC(C)N | C#CCC(C)[NH-] | 390.2 |

### Loss of hydrogen from the alcohol

| substituent | molecule | product | reaction enthalpy (kcal/mol) |
| --- | --- | --- | --- |
| cyclopropyl | CN(C)CC(O)CC1CC1 | CN(C)CC(=O)CC1CC1 + [H][H] | 16.4 |
| isopropyl | CC(C)CC(O)CN(C)C | CC(C)CC(=O)CN(C)C + [H][H] | 16.5 |
| acetyl | CC(=O)CC(O)CN(C)C | CC(=O)CC(=O)CN(C)C + [H][H] | 16.6 |
| methyl | CCC(O)CN(C)C | CCC(=O)CN(C)C + [H][H] | 16.8 |
| methoxycarbonyl | COC(=O)CC(O)CN(C)C | COC(=O)CC(=O)CN(C)C + [H][H] | 17.1 |
| amino | CN(C)CC(O)CN | CN(C)CC(=O)CN + [H][H] | 17.5 |
| vinyl | C=CCC(O)CN(C)C | C=CCC(=O)CN(C)C + [H][H] | 17.6 |
| carbamoyl | CN(C)CC(O)CC(N)=O | CN(C)CC(=O)CC(N)=O + [H][H] | 18.3 |
| ethynyl | C#CCC(O)CN(C)C | C#CCC(=O)CN(C)C + [H][H] | 18.8 |
| trifluoromethyl | CN(C)CC(O)CC(F)(F)F | CN(C)CC(=O)CC(F)(F)F + [H][H] | 19.2 |
| bromo | CN(C)CC(O)CBr | CN(C)CC(=O)CBr + [H][H] | 19.3 |
| fluoro | CN(C)CC(O)CF | CN(C)CC(=O)CF + [H][H] | 20.3 |